Heats of reaction (calculated, gas phase, 298.15 K, machine-learned potential, ±0.03 eV)

reaction: reaction enthalpy (eV); ΔG (eV)
COC(=O)COc1cccc(N)c1 + methane (C) ⇌ CCOc1cccc(N)c1 + methyl formate (COC=O): 0.214; 0.102
COC(=O)COc1cccc(N)c1 + chlorine (ClCl) ⇌ COC(=O)COc1cc(N)ccc1Cl + hydrogen chloride (Cl): -1.177; -1.151
COC(=O)COc1cccc(N)c1 + chlorine (ClCl) ⇌ Nc1cccc(OCC(=O)OCCl)c1 + hydrogen chloride (Cl): -1.208; -1.167
COC(=O)COc1cccc(N)c1 + nitric acid (O[N+](=O)[O-]) ⇌ COC(=O)COc1ccc([N+](=O)[O-])c(N)c1 + water (O): -1.456; -1.383
COC(=O)COc1cccc(N)c1 + chlorine (ClCl) ⇌ COC(=O)COc1cc(N)cc(Cl)c1 + hydrogen chloride (Cl): -1.279; -1.249
COC(=O)COc1cccc(N)c1 + water (O) ⇌ methanol (CO) + Nc1cccc(OCC(=O)O)c1: 0.227; 0.163
COC(=O)COc1cccc(N)c1 + nitric acid (O[N+](=O)[O-]) ⇌ COC(=O)COc1cc(N)cc([N+](=O)[O-])c1 + water (O): -1.327; -1.257
COC(=O)COc1cccc(N)c1 + methane (C) ⇌ methyl acetate (COC(C)=O) + COc1cccc(N)c1: 0.044; -0.095